# Computed proton affinity by substituent (isolated molecules, 298.15 K, machine-learned potential, ±0.02 eV)

| substituent | molecule | product | proton affinity (eV) |
| --- | --- | --- | --- |
| H | CC(C)OC(=O)CS | CC(C)OC(=[OH+])CS | 8.642 |
| cyanomethyl | CC(CCC#N)OC(=O)CS | CC(CCC#N)OC(=[OH+])CS | 8.759 |
| ethyl | CCCC(C)OC(=O)CS | CCCC(C)OC(=[OH+])CS | 8.883 |
| 4-fluorophenyl | CC(Cc1ccc(F)cc1)OC(=O)CS | CC(Cc1ccc(F)cc1)OC(=[OH+])CS | 8.895 |
| fluoromethyl | CC(CCF)OC(=O)CS | CC(CCF)OC(=[OH+])CS | 8.915 |
| carboxy | CC(CC(=O)O)OC(=O)CS | CC(CC(=O)O)OC(=[OH+])CS | 9.065 |
| acetoxy | CC(=O)OCC(C)OC(=O)CS | CC(=O)OCC(C)OC(=[OH+])CS | 9.091 |